# Isomers, calculated (gas phase, 298.15 K)

## C11H11FO (±1 kJ/mol)

{"isomer": "O/C(=C\\c1ccc(F)cc1)C1CC1", "delta_h_relative_to_the_lowest_isomer_listed_kj_per_mol": 0.0}
{"isomer": "O/C(=C/c1ccc(F)cc1)C1CC1", "delta_h_relative_to_the_lowest_isomer_listed_kj_per_mol": 7.3}

## C8H9NO3 (±0.9 kJ/mol)

{"isomer": "O=C[C@H]1C(=O)NC(=O)[C@@H]1C1CC1", "delta_h_relative_to_the_lowest_isomer_listed_kj_per_mol": 0.0}
{"isomer": "O=C[C@H]1C(=O)NC(=O)[C@H]1C1CC1", "delta_h_relative_to_the_lowest_isomer_listed_kj_per_mol": 13.1}

## C8H8N2O2 (±2 kJ/mol)

{"isomer": "NC(=O)[C@H]1O[C@@H]1c1ccncc1", "delta_h_relative_to_the_lowest_isomer_listed_kj_per_mol": 0.0}
{"isomer": "N=CCc1ccc([N+](=O)[O-])cc1", "delta_h_relative_to_the_lowest_isomer_listed_kj_per_mol": 226.7}

## C9H9FO (±2 kJ/mol)

{"isomer": "CC(=O)Cc1cccc(F)c1", "delta_h_relative_to_the_lowest_isomer_listed_kj_per_mol": 0.0}
{"isomer": "CC(=O)Cc1ccc(F)cc1", "delta_h_relative_to_the_lowest_isomer_listed_kj_per_mol": 0.6}
{"isomer": "CC(=O)c1ccc(CF)cc1", "delta_h_relative_to_the_lowest_isomer_listed_kj_per_mol": 2.6}
{"isomer": "CC(=O)c1cccc(CF)c1", "delta_h_relative_to_the_lowest_isomer_listed_kj_per_mol": 2.8}
{"isomer": "C=Cc1ccc(F)cc1CO", "delta_h_relative_to_the_lowest_isomer_listed_kj_per_mol": 73.9}
{"isomer": "Oc1ccc(F)c(C2CC2)c1", "delta_h_relative_to_the_lowest_isomer_listed_kj_per_mol": 87.3}
{"isomer": "C=CCOc1cccc(F)c1", "delta_h_relative_to_the_lowest_isomer_listed_kj_per_mol": 107.3}
{"isomer": "FCc1ccc([C@H]2CO2)cc1", "delta_h_relative_to_the_lowest_isomer_listed_kj_per_mol": 129.1}